# Calculated isomers (isolated molecules, 298.15 K)

## C8H10OS (±0.8 kJ/mol)

| isomer | enthalpy above the lowest of these (kJ/mol) |
| --- | --- |
| C#C[C@H](C=C)O/C=C/SC | 0 |
| C#C[C@H](C=C)O/C=C\SC | 2 |

## C7H13N (±0.8 kJ/mol)

| isomer | enthalpy above the lowest of these (kJ/mol) |
| --- | --- |
| C=C[C@H]1C[C@@H]1N(C)C | 0 |
| C=C[C@H]1C[C@H]1N(C)C | 1 |

## C10H9F3O (±1 kJ/mol)

| isomer | enthalpy above the lowest of these (kJ/mol) |
| --- | --- |
| Oc1cccc(/C=C/CC(F)(F)F)c1 | 0 |
| Oc1cccc(/C=C\CC(F)(F)F)c1 | 6 |

## C10H7NO2 (±2 kJ/mol)

| isomer | enthalpy above the lowest of these (kJ/mol) |
| --- | --- |
| O=C(O)c1ccc2ccccc2n1 | 0 |
| O=C(O)c1cnc2ccccc2c1 | 9 |
| O=C(O)c1ccnc2ccccc12 | 22 |
| N#Cc1ccc(C(=O)CC=O)cc1 | 148 |
| O=Cc1nc(-c2ccccc2)co1 | 150 |
| N#CCC(=O)C(=O)c1ccccc1 | 156 |
| O=Cc1cc(-c2ccccc2)on1 | 240 |
| N#Cc1ccc(CC(O)=C=O)cc1 | 244 |
| N#Cc1ccc(C(=O)[C@H]2CO2)cc1 | 252 |
| C#Cc1cnc(C(C)=O)cc1C=O | 285 |
| C#CCC(=O)C(=O)c1ccncc1 | 323 |
| C#C/C=C/c1ccc([N+](=O)[O-])cc1 | 546 |

## C8H9NO (±1.9 kJ/mol)

| isomer | enthalpy above the lowest of these (kJ/mol) |
| --- | --- |
| CNc1cccc(C=O)c1 | 0 |
| CC(C)c1ccc(C#N)o1 | 45 |
| OC/C=C/c1ccncc1 | 55 |
| CC#Cc1ccc(CO)[nH]1 | 144 |
| CO[C@@H]1C=C[C@H](C#N)C=C1 | 147 |

## C16H27N3O2S (±4 kJ/mol)

| isomer | enthalpy above the lowest of these (kJ/mol) |
| --- | --- |
| O=C(O[C@]12CCCC[C@H]1CCCN2)[C@H]1CN[C@@H]2CNCS[C@@H]21 | 0 |
| CN(C)c1nsnc1C[C@H](CO)[C@H](O)[C@]12CCCC[C@H]1CC2 | 139 |
| CO[C@]1(C)CC[C@H]2CC[C@H](N(C)c3cc(CN)cs3)[C@]21NO | 298 |